Calculated geometry and vibrations (isolated molecules, Å, at the energy minimum)

**CS[C@H]1CC[C@@H](C(N)=O)C1=O, C7H11NO2S**

22
CS[C@H]1CC[C@@H](C(N)=O)C1=O
H -1.64 -1.61 -0.14
H -1.04 -1.29 -2.44
H 1.07 -3.13 1.79
H -0.07 -1.86 2.09
O -0.72 0.11 1.79
H 2.52 2.61 1.32
N 0.35 -2.52 1.45
C -0.65 -1.17 -0.29
O 1.06 -2.80 -0.68
C 0.36 -2.23 0.13
H -0.64 1.38 -2.51
S 1.21 1.70 -0.41
H 0.84 3.20 1.45
H 0.56 -0.70 -2.00
C 1.47 2.32 1.26
C -0.65 0.09 0.58
C -1.01 0.77 -1.68
H -2.10 0.79 -1.72
C -0.49 -0.67 -1.72
H -1.12 2.15 0.06
H 1.26 1.56 2.00
C -0.56 1.30 -0.32

Frequencies (harmonic, cm-1): 38, 61, 80, 144, 169, 181, 220, 240, 287, 324, 401, 433, 474, 544, 584, 594, 630, 654, 712, 728, 748, 844, 888, 927, 937, 981, 987, 1004, 1059, 1092, 1129, 1175, 1179, 1200, 1224, 1250, 1275, 1298, 1341, 1352, 1362, 1378, 1471, 1491, 1497, 1510, 1632, 1765, 1773, 3029, 3048, 3049, 3088, 3102, 3114, 3140, 3142, 3152, 3550, 3701
Zero-point energy: 469 kJ/mol
Entropy at 298.15 K (vibrations below 60 cm^-1 counted as 60): 442.6 J/(mol K)
Rotational constants (GHz): 1.383, 0.764, 0.663

**CS[C@H]1CC[C@H]([C@H]2CO2)C1=O, C8H12O2S**

23
CS[C@H]1CC[C@H]([C@H]2CO2)C1=O
H -1.32 -0.72 1.65
C 0.74 2.01 -0.78
C -0.63 -0.85 0.81
O 2.06 2.49 -1.02
H -3.23 -2.26 0.64
O -1.88 0.72 -0.56
H 1.25 -1.64 1.60
C 0.85 -0.73 1.16
C -2.68 -2.34 -0.30
H 0.47 0.29 -1.97
H 2.49 0.15 -0.03
C 1.52 2.63 0.29
C 0.52 0.52 -0.90
H -2.96 -3.27 -0.79
H -2.91 -1.50 -0.94
H 1.29 3.65 0.59
S -0.91 -2.45 0.02
C 1.53 -0.35 -0.17
C -0.83 0.20 -0.26
H 1.99 2.01 1.04
H 1.72 -1.26 -0.75
H 0.97 0.08 1.89
H -0.04 2.61 -1.24

Frequencies (harmonic, cm-1): 56, 82, 88, 120, 154, 167, 183, 244, 296, 316, 363, 452, 516, 609, 634, 698, 733, 749, 805, 838, 870, 885, 908, 959, 981, 987, 989, 1030, 1074, 1101, 1122, 1146, 1166, 1177, 1199, 1208, 1236, 1252, 1287, 1300, 1327, 1351, 1358, 1363, 1436, 1472, 1492, 1496, 1512, 1537, 1779, 3049, 3051, 3070, 3080, 3101, 3110, 3116, 3126, 3142, 3147, 3152, 3209
Zero-point energy: 499 kJ/mol
Entropy at 298.15 K (vibrations below 60 cm^-1 counted as 60): 439.8 J/(mol K)
Rotational constants (GHz): 2.162, 0.600, 0.528